Calculated geometry (isolated molecules, Å, at the energy minimum)

CC(C)(C=O)Cc1ccccc1, C11H14O

Rotational constants (GHz): 2.097, 0.527, 0.504

26
CC(C)(C=O)Cc1ccccc1 C11H14O
C -0.19 2.87 1.05
H 1.34 2.03 -0.18
C 1.36 -2.34 -1.49
C 0.29 0.50 0.89
H -0.93 -0.76 2.13
C 0.48 -1.21 -1.00
H -0.28 0.62 -1.86
C -1.21 2.62 1.96
H 0.03 3.89 0.76
H -0.91 -2.54 0.03
H 0.99 -2.82 -2.42
C 0.55 1.82 0.52
H -1.28 -2.29 -1.68
H -1.79 3.43 2.38
H 2.09 -0.31 0.08
C -0.73 0.26 1.81
C -0.92 -1.80 -0.77
H -2.25 1.10 3.07
H 1.16 -1.44 1.02
H -1.62 -1.02 -0.51
H 0.07 -0.64 -3.05
C 1.07 -0.64 0.30
C -1.47 1.31 2.35
H 1.39 0.27 -2.30
C 0.41 -0.18 -2.12
O 2.37 -2.73 -0.96

C=CO[C@@H](/C=C/c1ccc(C)cc1)C1CC1, C15H18O

Rotational constants (GHz): 1.082, 0.225, 0.197

34
C=CO[C@@H](/C=C/c1ccc(C)cc1)C1CC1 C15H18O
C 1.39 2.92 1.54
H -0.01 5.03 3.84
H -2.04 1.23 1.96
C -0.14 1.12 0.99
H 2.15 -2.50 -2.71
H -3.44 -2.44 -1.28
C 0.81 -3.09 -1.04
H 2.36 3.38 1.42
H 0.33 -4.21 -2.88
C -0.79 2.88 2.52
C -2.54 -1.91 -1.57
C 0.22 -0.71 -0.68
H 1.87 1.31 0.23
H 0.81 5.63 2.40
H -3.53 -0.57 -2.80
C 0.75 4.79 3.10
C -2.58 -0.87 -2.40
C 1.11 1.75 0.86
H 1.14 -5.21 -1.60
H 0.91 -3.31 0.01
C -0.49 -0.12 0.28
H 2.96 -3.48 -1.41
C -1.07 1.71 1.84
H -0.18 -1.85 -2.44
C -0.17 -2.00 -1.35
O -1.46 -2.46 -0.96
C 0.95 -4.23 -2.00
H -1.71 -0.29 -2.66
H -1.54 3.32 3.17
H 1.71 4.73 3.61
H 1.16 -0.30 -1.01
C 2.04 -3.20 -1.89
C 0.44 3.51 2.38
H -1.44 -0.56 0.56

NCO/N=C(/C=N/[C@@]12CCC[C@@H]1CCCO2)[C@H]1COCSC1, C15H25N3O3S

Rotational constants (GHz): 0.321, 0.169, 0.126

47
NCO/N=C(/C=N/[C@@]12CCC[C@@H]1CCCO2)[C@H]1COCSC1 C15H25N3O3S
C -1.16 2.73 -0.80
H 1.67 1.33 1.05
H 2.08 -1.40 2.34
C -2.95 -0.36 -1.57
H -0.24 2.81 -3.61
H 5.20 -0.07 0.09
S 3.88 0.80 1.85
H 3.68 0.63 -0.53
C 0.15 3.08 -1.49
C -1.30 1.23 -1.05
N 0.34 -3.98 5.04
H 0.92 -3.40 5.63
C -3.00 -0.09 -3.07
O 3.60 -1.30 0.19
H 1.87 -2.32 0.06
C -2.04 1.05 -3.43
C -0.47 -3.20 4.19
H 0.93 -4.61 4.52
C 2.18 -1.29 0.22
C -0.77 -0.21 0.74
H 0.24 4.14 -1.70
H -2.55 2.01 -3.31
H -2.00 3.22 -1.28
H -3.91 -0.70 -1.18
C 4.13 -0.00 0.25
H 1.72 1.01 2.79
H -1.18 2.96 0.26
O -2.64 0.83 -0.85
C 0.14 2.22 -2.77
H -1.83 -0.39 0.92
H -2.20 -1.12 -1.35
C 1.64 -0.78 1.56
H -4.01 0.17 -3.38
H -2.73 -1.00 -3.61
N -0.48 -1.69 2.46
H -0.30 0.09 -2.60
H 0.99 2.79 -0.86
C -0.82 1.04 -2.51
H -1.10 -3.83 3.57
H -1.73 0.99 -4.47
N -0.34 0.55 -0.19
C 0.15 -0.93 1.63
H -1.10 -2.52 4.77
C 2.07 0.67 1.82
H 1.14 1.89 -3.04
O 0.35 -2.39 3.31
H 1.79 -0.66 -0.59

NCO/N=C(/C=N/[C@@]12CCC[C@H]1CCCO2)[C@H]1COCSC1, C15H25N3O3S

Rotational constants (GHz): 0.292, 0.195, 0.143

47
NCO/N=C(/C=N/[C@@]12CCC[C@H]1CCCO2)[C@H]1COCSC1 C15H25N3O3S
H -2.87 1.56 -0.16
H -1.11 -0.95 -3.92
C 0.19 0.41 2.72
C -1.42 3.23 -0.23
H -0.01 1.19 1.99
H 2.33 -1.51 0.77
H 1.71 2.20 -3.10
H -0.12 -1.10 -2.46
O -0.39 -3.33 2.27
H 0.31 4.17 -1.26
C -0.60 -0.39 -3.13
H 1.24 -0.08 -4.16
H -0.72 0.21 3.28
C -1.02 -4.63 2.24
C 1.01 1.49 -2.66
C -0.35 -1.43 1.09
H -1.91 4.19 -0.40
N -0.61 -5.49 1.19
C -0.90 -0.69 -0.05
C -0.18 2.19 -2.04
H 0.01 1.13 -4.52
O 3.05 -0.21 2.13
C -0.01 3.19 -0.90
N -0.87 -2.61 1.20
H -2.09 -4.47 2.19
H 0.74 2.83 -0.19
C -1.16 1.17 -1.45
N -0.51 0.49 -0.33
H -0.85 -5.10 0.29
C -2.23 2.08 -0.87
H 0.38 -5.66 1.21
H 2.57 1.78 1.96
H 1.84 0.18 0.50
H -0.75 -5.06 3.21
H -1.65 -1.23 -0.64
C 2.79 1.03 2.72
H -0.73 2.68 -2.84
C 0.45 0.54 -3.72
C 0.69 -0.86 2.02
H 3.68 1.32 3.27
C 2.00 -0.60 1.26
H 0.90 -1.61 2.78
H -1.33 3.09 0.84
H -2.85 2.43 -1.70
O -1.65 0.30 -2.44
S 1.43 0.99 3.91
H 1.56 0.93 -1.89

NCO/N=C(\C=N/[C@@]12CCC[C@@H]1CCCO2)[C@@H]1COCSC1, C15H25N3O3S

Rotational constants (GHz): 0.393, 0.182, 0.148

47
NCO/N=C(\C=N/[C@@]12CCC[C@@H]1CCCO2)[C@@H]1COCSC1 C15H25N3O3S
H -1.53 -0.65 2.14
C -0.36 -3.59 -1.74
H -1.69 -3.15 1.90
C -2.18 -1.09 1.39
H 0.36 3.78 0.33
C 1.31 2.39 -1.03
N 1.16 1.38 1.14
C -0.82 -2.13 -1.90
H -1.91 -2.06 -1.87
C -1.70 -2.49 1.03
H -3.20 -1.12 1.79
H -2.42 0.80 0.37
C 1.34 1.19 -0.11
H 0.41 5.90 -2.50
C -0.23 -1.39 -0.70
H 2.22 2.37 -1.63
C 1.29 3.70 -0.25
C 0.10 -3.74 -0.26
O 1.26 0.20 1.87
H 1.18 -3.87 -0.22
C -2.16 -0.23 0.15
H -2.39 -2.94 0.31
C 1.04 0.51 3.26
H -0.36 -4.60 0.23
H -2.88 -0.61 -0.59
H 0.12 1.37 -2.55
H 0.47 -1.36 3.79
H -1.17 -4.28 -1.98
N 1.17 -1.18 -0.98
N 1.15 -0.66 4.05
H 2.07 -1.07 3.97
H -0.49 -1.68 -2.83
H 1.77 1.25 3.56
C 0.30 4.97 -1.95
O -0.86 -0.16 -0.43
H 0.41 -2.15 1.21
S 0.16 3.65 -3.19
H -0.62 4.99 -1.36
O 1.41 4.82 -1.12
C 0.11 2.30 -1.98
H -0.82 2.34 -1.42
H 0.46 -3.81 -2.41
C -0.29 -2.44 0.44
H 0.04 0.94 3.36
H 2.84 -0.08 -1.00
C 1.78 -0.10 -0.72
H 2.13 3.76 0.43

NC(=O)[C@@H]1C[C@@H]1/C=C/C1CCC1, C10H15NO

Rotational constants (GHz): 1.982, 0.376, 0.347

27
NC(=O)[C@@H]1C[C@@H]1/C=C/C1CCC1 C10H15NO
H -0.99 -1.91 4.52
C -0.15 0.60 -3.25
C 0.75 1.57 -1.02
H 0.75 -0.61 -0.91
H -0.09 1.09 1.49
H 0.71 -0.35 3.54
C 0.61 -1.31 3.02
N -1.32 0.83 -3.90
C 0.38 1.77 -2.49
C -0.65 -2.06 3.49
H -2.19 -1.91 1.82
C -1.43 -1.36 2.36
H 2.37 2.66 -2.09
C 0.12 0.18 0.93
H -0.57 -3.13 3.30
H -1.86 -0.41 2.71
H 2.35 0.84 -2.34
C -0.08 -1.10 1.65
H 0.15 -1.94 0.99
H -1.87 1.64 -3.70
O 0.42 -0.48 -3.30
H 0.54 2.44 -0.41
C 1.81 1.73 -2.06
H -1.78 0.04 -4.32
H 1.56 -1.82 3.04
H -0.05 2.73 -2.74
C 0.54 0.28 -0.34